## Calculated conformers (isolated molecules, atoms numbered as in the SMILES, hydrogens last, ±0.1 kcal/mol)

### C#CCCN(C=O)C[S@](C)=O

| conformer | shape | ΔE (kcal/mol) |
| --- | --- | --- |
| 1 | C2-C3-C4-N5 -53°; C3-C4-N5-C6 127°; C4-N5-C6-O7 179°; C4-N5-C8-S9 -67°; N5-C8-S9-C10 -177° | 0.00 |
| 2 | C2-C3-C4-N5 57°; C3-C4-N5-C6 -104°; C4-N5-C6-O7 179°; C4-N5-C8-S9 -83°; N5-C8-S9-C10 -71° | 0.34 |
| 3 | C2-C3-C4-N5 179°; C3-C4-N5-C6 -98°; C4-N5-C6-O7 179°; C4-N5-C8-S9 -95°; N5-C8-S9-C10 -171° | 0.58 |
| 4 | C2-C3-C4-N5 61°; C3-C4-N5-C6 89°; C4-N5-C6-O7 179°; C4-N5-C8-S9 -84°; N5-C8-S9-C10 177° | 0.79 |
| 5 | C2-C3-C4-N5 -180°; C3-C4-N5-C6 100°; C4-N5-C6-O7 -180°; C4-N5-C8-S9 -84°; N5-C8-S9-C10 179° | 1.03 |

### C[Si](C)(C)C[C@H](C#N)S(C)(=O)=O

| conformer | shape | ΔE (kcal/mol) |
| --- | --- | --- |
| 1 | C1-Si2-C5-C6 80°; Si2-C5-C6-C7 -61°; C5-C6-S9-C10 177° | 0.00 |
| 2 | C1-Si2-C5-C6 -176°; Si2-C5-C6-C7 -74°; C5-C6-S9-C10 68° | 0.62 |
| 3 | C1-Si2-C5-C6 37°; Si2-C5-C6-C7 -170°; C5-C6-S9-C10 167° | 0.95 |
| 4 | C1-Si2-C5-C6 30°; Si2-C5-C6-C7 -169°; C5-C6-S9-C10 63° | 2.00 |

### CN[C@H]1C[C@H]1[C@H](CO)Nc1ccc(N)c(C(F)(F)F)c1

| conformer | shape | ΔE (kcal/mol) |
| --- | --- | --- |
| 1 | C1-N2-C3-C4 91°; C4-C5-C6-C7 155°; C5-C6-C7-O8 -76°; C6-C7-O8-H32 -61°; C5-C6-N9-C10 -101°; hydrogen bond N9-H···N2 2.05 Å | 0.00 |
| 2 | C1-N2-C3-C4 -173°; C4-C5-C6-C7 158°; C5-C6-C7-O8 176°; C6-C7-O8-H32 47°; C5-C6-N9-C10 -89°; hydrogen bond N9-H···N2 2.09 Å | 0.60 |
| 3 | C1-N2-C3-C4 175°; C4-C5-C6-C7 126°; C5-C6-C7-O8 -88°; C6-C7-O8-H32 48°; C5-C6-N9-C10 -87°; hydrogen bond O8-H···N2 1.84 Å | 1.39 |
| 4 | C1-N2-C3-C4 -180°; C4-C5-C6-C7 -91°; C5-C6-C7-O8 -66°; C6-C7-O8-H32 -37°; C5-C6-N9-C10 -157° | 1.90 |
| 5 | C1-N2-C3-C4 82°; C4-C5-C6-C7 153°; C5-C6-C7-O8 63°; C6-C7-O8-H32 173°; C5-C6-N9-C10 -171°; hydrogen bond N9-H···N2 2.09 Å | 2.32 |

### CN[C@H]1C[C@H]1[C@@H](CO)Nc1ccc(N)c(C(F)(F)F)c1

| conformer | shape | ΔE (kcal/mol) |
| --- | --- | --- |
| 1 | C1-N2-C3-C4 88°; C4-C5-C6-C7 7°; C5-C6-C7-O8 80°; C6-C7-O8-H32 -43°; C5-C6-N9-C10 93°; hydrogen bond O8-H···N2 1.82 Å | 0.00 |
| 2 | C1-N2-C3-C4 84°; C4-C5-C6-C7 161°; C5-C6-C7-O8 63°; C6-C7-O8-H32 49°; C5-C6-N9-C10 152° | 1.23 |
| 3 | C1-N2-C3-C4 -156°; C4-C5-C6-C7 -82°; C5-C6-C7-O8 71°; C6-C7-O8-H32 44°; C5-C6-N9-C10 146°; hydrogen bond N9-H···N2 1.97 Å | 1.25 |
| 4 | C1-N2-C3-C4 -155°; C4-C5-C6-C7 -79°; C5-C6-C7-O8 -66°; C6-C7-O8-H32 80°; C5-C6-N9-C10 152°; hydrogen bond N9-H···N2 1.98 Å | 2.73 |
| 5 | C1-N2-C3-C4 72°; C4-C5-C6-C7 152°; C5-C6-C7-O8 -69°; C6-C7-O8-H32 -23°; C5-C6-N9-C10 172°; hydrogen bond O8-H···N2 2.20 Å | 3.69 |

### CN[C@H]1C[C@@H]1[C@@H](CO)Nc1ccc(N)c(C(F)(F)F)c1

| conformer | shape | ΔE (kcal/mol) |
| --- | --- | --- |
| 1 | C1-N2-C3-C4 86°; C4-C5-C6-C7 88°; C5-C6-C7-O8 -69°; C6-C7-O8-H32 61°; C5-C6-N9-C10 152° | 0.00 |
| 2 | C1-N2-C3-C4 -142°; C4-C5-C6-C7 88°; C5-C6-C7-O8 179°; C6-C7-O8-H32 -42°; C5-C6-N9-C10 -33° | 0.73 |
| 3 | C1-N2-C3-C4 -158°; C4-C5-C6-C7 85°; C5-C6-C7-O8 -73°; C6-C7-O8-H32 -179°; C5-C6-N9-C10 174° | 1.18 |
| 4 | C1-N2-C3-C4 -159°; C4-C5-C6-C7 -67°; C5-C6-C7-O8 66°; C6-C7-O8-H32 166°; C5-C6-N9-C10 56° | 1.30 |
| 5 | C1-N2-C3-C4 -153°; C4-C5-C6-C7 -160°; C5-C6-C7-O8 -61°; C6-C7-O8-H32 -172°; C5-C6-N9-C10 166° | 1.46 |

### COC(=O)C#CCc1ccc(C)cc1

| conformer | shape | ΔE (kcal/mol) |
| --- | --- | --- |
| 1 | C1-O2-C3-O4 -1°; C6-C7-C8-C9 -72° | 0.00 |
| 2 | C1-O2-C3-O4 0°; C6-C7-C8-C9 -88° | 0.03 |
| 3 | C1-O2-C3-O4 0°; C6-C7-C8-C9 94° | 0.03 |
| 4 | C1-O2-C3-O4 0°; C6-C7-C8-C9 87° | 0.09 |
| 5 | C1-O2-C3-O4 0°; C6-C7-C8-C9 -88° | 0.13 |